Calculated reaction thermochemistry (isolated molecules, 298.15 K, ±4 kJ/mol)

reaction,type,ΔH (kJ/mol),ΔG (kJ/mol),log10 K
CC(=O)Nc1ccc2cccc(S(C)(=O)=O)c2c1Cl + Cl = CC(=O)Nc1ccc2cccc(S(C)(=O)=O)c2c1 + ClCl,reverse of the chlorination of the aromatic ring,73.4,69.0,-12.1
CC(=O)Nc1ccc2cccc(S(C)(=O)=O)c2c1[N+](=O)[O-] + O = CC(=O)Nc1ccc2cccc(S(C)(=O)=O)c2c1 + O[N+](=O)[O-],reverse of the nitration of the aromatic ring with nitric acid,79.8,69.2,-12.1
CC(=O)Nc1ccc([N+](=O)[O-])c2ccc(Br)cc12 + O = CC(=O)Nc1cccc2ccc(Br)cc12 + O[N+](=O)[O-],reverse of the nitration of the aromatic ring with nitric acid,111.1,104.8,-18.4
CC(=O)Nc1cc(Cl)cc2ccc(Br)cc12 + Cl = CC(=O)Nc1cccc2ccc(Br)cc12 + ClCl,reverse of the chlorination of the aromatic ring,121.8,119.5,-20.9
CC(=O)Nc1ccc([N+](=O)[O-])c2ccc(C#N)cc12 + O = CC(=O)Nc1cccc2ccc(C#N)cc12 + O[N+](=O)[O-],reverse of the nitration of the aromatic ring with nitric acid,107.5,101.3,-17.7
CC(=O)Nc1cccc2c(Cl)cc(C#N)cc12 + Cl = CC(=O)Nc1cccc2ccc(C#N)cc12 + ClCl,reverse of the chlorination of the aromatic ring,116.1,113.1,-19.8
CC(=O)O + CC(=O)c1ccc2cccc(N)c2c1 = CC(=O)Nc1cccc2ccc(C(C)=O)cc12 + O,reverse of the hydrolysis of the C(=O)-N bond,-2.4,3.1,-0.5
CC(=O)Nc1cccc2ccc(C(C)=NO)cc12 + O = CC(=O)Nc1cccc2ccc(C(C)=O)cc12 + NO,reverse of the oxime formation,40.2,33.5,-5.9
CC(=O)Nc1cccc2ccc(C(C)C)c([N+](=O)[O-])c12 + O = CC(=O)Nc1cccc2ccc(C(C)C)cc12 + O[N+](=O)[O-],reverse of the nitration of the aromatic ring with nitric acid,105.4,97.3,-17.0
CC(=O)Nc1cccc2ccc(C)cc12 + CCC = CC(=O)Nc1cccc2ccc(C(C)C)cc12 + C,reverse of the exchange of groups with methane,-16.1,-6.1,1.1
CC(=O)O + Nc1cccc2ccc(C(F)(F)F)cc12 = CC(=O)Nc1cccc2ccc(C(F)(F)F)cc12 + O,reverse of the hydrolysis of the C(=O)-N bond,0.0,5.7,-1.0
CC(=O)Nc1ccc(Cl)c2ccc(C(F)(F)F)cc12 + Cl = CC(=O)Nc1cccc2ccc(C(F)(F)F)cc12 + ClCl,reverse of the chlorination of the aromatic ring,118.8,116.4,-20.4
CC(=O)Nc1ccc(Cl)c2ccc(C(N)=O)cc12 + Cl = CC(=O)Nc1cccc2ccc(C(N)=O)cc12 + ClCl,reverse of the chlorination of the aromatic ring,120.4,118.2,-20.7
CC + NC(=O)c1ccc2cccc(NC=O)c2c1 = CC(=O)Nc1cccc2ccc(C(N)=O)cc12 + C,reverse of the exchange of groups with methane,-36.8,-36.1,6.3
CC(=O)Nc1cccc2ccc(C(O)C#N)cc12 = CC(=O)Nc1cccc2ccc(C=O)cc12 + C#N,reverse of the addition of hydrogen cyanide to the carbonyl group,34.2,-12.4,2.2
CN=Cc1ccc2cccc(NC(C)=O)c2c1 + O = CC(=O)Nc1cccc2ccc(C=O)cc12 + CN,reverse of the imine formation with methylamine,22.6,16.9,-3.0